**Conformers of NS(=O)(=O)[C@H]1C[C@@](NC(=O)c2ncccn2)(B(O)O)CCO1 (computed, gas phase, atoms numbered as in the SMILES, hydrogens last, from a machine-learned potential, ±0.1 kcal/mol)**

| conformer | shape | energy above the lowest (kcal/mol) |
| --- | --- | --- |
| 1 | H23-N1-S2-O3 -56°; N1-S2-C5-C6 179°; C6-C7-N8-C9 56°; C7-N8-C9-O10 4°; N8-C9-C11-N12 180°; S2 on C5 axial; N8 on C7 equatorial; B17 on C7 axial; hydrogen bond O19-H···O10 1.86 Å | 0.00 |
| 2 | H23-N1-S2-O3 44°; N1-S2-C5-C6 172°; C6-C7-N8-C9 -174°; C7-N8-C9-O10 -2°; N8-C9-C11-N12 179°; S2 on C5 axial; N8 on C7 equatorial; B17 on C7 axial; hydrogen bond O18-H···O10 1.97 Å | 3.19 |
| 3 | H23-N1-S2-O3 44°; N1-S2-C5-C6 176°; C6-C7-N8-C9 145°; C7-N8-C9-O10 -2°; N8-C9-C11-N12 178°; S2 on C5 axial; N8 on C7 equatorial; B17 on C7 axial | 4.27 |
| 4 | H23-N1-S2-O3 -152°; N1-S2-C5-C6 -78°; C6-C7-N8-C9 -169°; C7-N8-C9-O10 -7°; N8-C9-C11-N12 -1°; hydrogen bond N1-H···O19 2.12 Å; hydrogen bond O18-H···O10 1.78 Å | 4.28 |